Acidities (computed, isolated molecules, 298.15 K, machine-learned potential, ±2 kJ/mol)

CC(C)c1cnc(N)s1:

{"ion_formed": "CC(C)c1cnc([NH-])s1", "atom": "N", "deprotonation_enthalpy_kj_per_mol": 1484}

CNc1onnc1OC:

{"ion_formed": "C[N-]c1onnc1OC", "atom": "N", "deprotonation_enthalpy_kj_per_mol": 1448}

O=C1CC(S)CN1F:

{"ion_formed": "O=C1CC([S-])CN1F", "atom": "S", "deprotonation_enthalpy_kj_per_mol": 1404}
{"ion_formed": "O=C1[CH-]C(S)CN1F", "atom": "C", "deprotonation_enthalpy_kj_per_mol": 1465}

C#CC(C)O[N+](=O)[O-]:

{"ion_formed": "[C-]#CC(C)O[N+](=O)[O-]", "atom": "C", "deprotonation_enthalpy_kj_per_mol": 1526}